Geometry, computed (isolated molecules, Å, at the energy minimum):

20
C7H9NO3
H 0.72 2.96 0.86
O 0.06 -0.92 -2.80
H 2.48 1.34 0.89
C -0.60 -0.24 0.77
O -0.57 1.09 -2.11
C 1.75 0.55 0.86
H 0.09 -1.83 -2.44
C -0.09 2.24 0.84
H -2.08 -0.90 -0.77
C -0.30 -2.05 -0.24
O 0.04 -3.04 -0.85
C 0.44 0.84 0.83
H 2.11 -0.46 0.85
C -0.48 -0.08 -1.90
H -1.46 0.03 1.38
N -0.13 -1.61 1.03
H -0.73 2.40 1.72
C -1.00 -0.76 -0.66
H -0.69 2.42 -0.05
H 0.43 -1.98 1.78

Structure: C=C(C)[C@@H]1NC(=O)[C@@H]1C(=O)O

20
C7H9NO3
O -2.07 -2.65 0.77
C -1.09 -2.10 0.04
O -0.63 -2.63 -0.93
H 0.21 -0.95 1.29
H -1.75 2.04 0.10
C 2.06 0.04 -1.23
H 3.08 0.40 -1.13
O -2.59 -0.02 1.90
H -0.62 0.12 -1.43
C -1.68 0.15 1.13
C 1.48 2.00 0.22
H 2.50 2.34 0.20
C -0.60 -0.78 0.58
N -1.29 1.17 0.32
C -0.29 0.38 -0.42
H -2.40 -2.02 1.42
C 1.11 0.89 -0.44
H 2.02 -1.00 -0.90
H 1.79 0.04 -2.28
H 0.76 2.58 0.78

Structure: C=C(C)[C@@H]1NC(=O)[C@H]1C(=O)O

40
C12H18F2N5PSSi
S 3.22 -3.92 1.53
H 0.68 -3.75 -0.28
H 3.97 -2.07 -0.32
H 1.39 -0.98 -3.51
H -4.12 5.52 0.78
H 1.69 -0.57 2.19
H -1.45 6.03 1.81
H 3.02 -1.59 -3.25
H -3.24 4.57 -0.44
C -2.07 2.39 1.10
N -0.80 2.24 0.78
Si 1.70 -1.74 -1.20
H 2.61 -4.20 2.69
H -0.37 4.69 2.21
H -1.10 -3.13 -1.90
H 1.77 -4.13 -1.60
H -4.62 3.87 0.43
P -2.65 3.95 1.87
H -0.85 4.94 0.53
C -3.76 4.53 0.52
C 2.68 -2.24 1.40
F -0.49 -4.99 -2.29
C 3.06 -1.62 0.08
C -3.04 1.32 0.93
C 2.22 -1.00 -2.81
F 0.12 -3.26 -3.47
N 0.39 -0.68 -0.53
H 2.59 0.01 -2.65
C 1.98 -1.60 2.34
C -0.52 1.02 0.28
H -4.06 1.51 1.24
C 0.97 -3.45 -1.29
C -1.19 5.00 1.56
N -0.88 -1.08 -0.41
H 1.71 -2.07 3.27
H 3.25 -0.55 0.22
N 0.67 0.56 -0.14
C -0.20 -3.66 -2.20
C -1.48 -0.00 0.11
N -2.78 0.14 0.44

Structure: C=C(S)C[Si@@](C)(CC(F)F)n1nc2ncc(P(C)C)nc2n1

58
C15H34N8O
H 2.34 3.13 0.78
C 1.09 -3.62 -2.07
N -0.27 -2.73 2.47
C 1.94 -1.52 -2.92
H -1.12 1.02 -3.71
H 1.53 2.32 -3.36
C 0.72 1.22 3.29
H 1.33 1.05 -4.58
H 1.10 -1.27 4.08
N 1.89 -2.97 -3.09
C 0.05 -0.94 4.07
H -0.77 -3.30 3.13
H 1.60 -3.49 -1.11
H 2.47 -1.30 -1.99
C -2.19 3.09 -0.04
H -1.61 -1.09 2.74
H 0.07 -1.03 -3.84
H -2.27 0.97 3.25
H -0.88 -3.50 -1.15
H 1.51 -3.18 -4.01
N -0.09 0.50 4.26
H -3.21 2.73 0.08
H 2.53 -1.12 -3.74
C -2.40 1.25 2.20
C 0.14 -0.50 1.62
H -3.20 1.99 2.15
H -2.70 0.38 1.62
H 1.18 -0.84 1.57
H 1.06 -4.69 -2.28
H -0.47 -1.47 4.86
C -0.31 -1.53 -1.80
C 0.19 1.02 1.86
H 1.76 0.88 3.29
H 0.72 2.28 3.53
H -0.54 2.29 -2.62
N 1.38 2.92 1.01
N 1.25 1.49 0.96
N -0.51 -0.80 0.34
H 0.78 3.34 0.31
H -0.61 -2.99 1.55
N 0.65 0.59 -2.61
H -2.04 3.37 -1.08
C 0.56 -0.85 -2.87
C 1.58 1.24 -3.52
C -0.54 -1.32 2.72
H 0.20 0.75 5.20
C -1.11 1.84 1.65
N 0.30 -1.23 -0.50
H 2.60 0.92 -3.34
H -2.04 3.97 0.59
H 1.01 1.21 0.01
H -0.86 -3.28 -2.90
H -1.32 0.88 -1.94
H -0.93 2.80 2.15
C -0.66 1.22 -2.73
C -0.32 -3.05 -1.98
O -1.23 2.09 0.25
H -1.33 -1.15 -1.81

Structure: CO[C@@H](C)[C@@]1(NN)CNC[C@H](N)[C@H]1/N=N/[C@@H]1CCNC[C@@H]1N(C)C

28
C11H13NO2S
H 2.45 -1.05 -2.04
C -2.86 -0.99 -2.13
C -0.70 -0.71 -3.27
O 2.81 -2.05 0.27
C -0.75 -1.29 -0.92
H -1.23 -0.49 -4.18
H 2.42 0.39 0.84
H 1.40 1.41 3.46
H 1.62 2.42 2.04
C 0.64 -1.29 -0.92
H -1.03 2.03 3.51
H -0.04 1.00 0.80
C -4.07 -0.99 -2.15
C 1.37 -1.02 -2.07
C 0.50 0.63 1.68
S 1.50 -1.60 0.60
H -0.16 -0.04 2.22
C -0.31 2.63 2.97
H -0.81 3.03 2.09
H -5.13 -0.99 -2.16
H 1.24 -0.52 -4.15
C -1.43 -1.00 -2.11
C 0.69 -0.73 -3.25
N 1.69 -0.14 1.30
H -1.30 -1.54 -0.03
H -0.02 3.46 3.60
C 0.90 1.80 2.57
O 0.62 -2.35 1.43

Structure: C#Cc1cccc(S(=O)(=O)NCCC)c1